Computed enthalpies of homolysis of NCc1cccc(B(O)O)c1COC1CSC1 (isolated molecules, 298.15 K, machine-learned potential, ±0.03 eV)

bond	radicals formed	enthalpy of homolysis (eV)
C-N	amino radical, [NH2] + [CH2]c1cccc(B(O)O)c1COC1CSC1	3.230
C-C	[CH2]N + OB(O)c1ccc[c]c1COC1CSC1	4.069
C-B	NCc1ccc[c]c1COC1CSC1 + O[B]O	5.158
B-O	NCc1cccc([B]O)c1COC1CSC1 + hydroxyl radical, [OH]	6.479
C-C	NCc1[c]c(B(O)O)ccc1 + [CH2]OC1CSC1	4.332
C-O	[CH2]c1c(CN)cccc1B(O)O + [O]C1CSC1	3.367
C-O	NCc1cccc(B(O)O)c1C[O] + [CH]1CSC1	3.895
N-H	[NH]Cc1cccc(B(O)O)c1COC1CSC1 + hydrogen atom, [H]	4.352
C-H	N[CH]c1cccc(B(O)O)c1COC1CSC1 + hydrogen atom, [H]	3.557
C-H	NCc1[c]ccc(B(O)O)c1COC1CSC1 + hydrogen atom, [H]	4.860
C-H	NCc1c[c]cc(B(O)O)c1COC1CSC1 + hydrogen atom, [H]	4.877
C-H	NCc1cc[c]c(B(O)O)c1COC1CSC1 + hydrogen atom, [H]	4.882
O-H	NCc1cccc(B([O])O)c1COC1CSC1 + hydrogen atom, [H]	5.030
C-H	NCc1cccc(B(O)O)c1[CH]OC1CSC1 + hydrogen atom, [H]	3.825
C-H	NCc1cccc(B(O)O)c1CO[C]1CSC1 + hydrogen atom, [H]	4.205
C-H	NCc1cccc(B(O)O)c1COC1[CH]SC1 + hydrogen atom, [H]	4.075